**Electron affinities of radicals, calculated (gas phase, 298.15 K, ±0.019 eV)**

| radical | anion | electron affinity (eV) |
| --- | --- | --- |
| C=CCNC=C[NH] | C=CCNC=C[NH-] | 0.714 |
| C=CC[N]C=CN | C=CC[N-]C=CN | 0.723 |
| CC(C)CC=C[NH] | CC(C)CC=C[NH-] | 1.176 |
| CC=C=C[NH] | CC=C=C[NH-] | 1.417 |
| C[CH]C(=O)OCC1CC1 | C[CH-]C(=O)OCC1CC1 | 1.538 |
| CSc1csc([S])n1 | CSc1csc([S-])n1 | 2.782 |
| [C]#Cc1c[nH]cn1 | [C-]#Cc1c[nH]cn1 | 2.849 |
| C#CC1=C[N]C=N1 | C#Cc1c[n-]cn1 | 2.911 |
| Fc1nn[nH]c1[S] | Fc1nn[nH]c1[S-] | 2.952 |
| N#C[CH]C=S | N#C[CH-]C=S | 3.107 |
| [C]#CCC(CCC)N=O | [C-]#CCC(CCC)N=O | 3.261 |
| FC1=C(S)[N]N=N1 | Fc1nn[n-]c1S | 3.481 |